Calculated positions (Å) and forces (eV/Å, ±0.009), a distorted molecule. Atoms in the order of the SMILES, hydrogens last

Nc1ccc(CO/C=C/c2ccc(Cl)cc2)cc1

Energy above the relaxed shape: 0.644 eV

32
positions, forces
N -0.934 -4.441 -1.865 -0.718 -1.037 1.519
C -0.106 -3.468 -1.343 -0.075 0.165 -1.519
C 0.190 -3.424 -0.009 -0.299 -1.392 1.640
C 1.098 -2.533 0.491 0.622 1.560 1.311
C 1.685 -1.546 -0.325 0.908 -1.320 0.889
C 2.766 -0.624 0.234 -2.810 1.115 -1.100
O 2.674 0.660 -0.419 0.650 -0.140 -0.111
C 1.611 1.448 -0.168 1.248 0.094 -0.718
C 0.577 1.181 0.583 -2.004 -0.491 1.580
C -0.541 2.108 0.858 2.606 1.071 -1.141
C -1.760 1.650 1.177 -2.831 -0.987 0.942
C -2.846 2.521 1.417 -0.359 -0.307 0.313
C -2.714 3.904 1.326 2.034 -2.136 -0.975
Cl -3.995 4.933 1.575 -1.175 1.028 0.302
C -1.453 4.358 0.906 0.107 1.402 0.514
C -0.374 3.503 0.726 -1.657 -0.297 0.322
C 1.414 -1.641 -1.671 0.505 1.711 -1.988
C 0.515 -2.562 -2.199 0.016 0.433 -0.933
H -1.383 -4.229 -2.721 -0.316 0.270 -0.653
H -1.594 -4.810 -1.168 0.512 0.222 -0.771
H -0.237 -4.179 0.683 0.162 0.574 -0.591
H 1.299 -2.509 1.591 -0.128 -0.142 -1.044
H 2.580 -0.474 1.276 0.186 -0.059 0.862
H 3.744 -0.933 0.026 1.304 -0.620 -0.172
H 1.697 2.379 -0.686 0.159 0.386 -0.267
H 0.453 0.212 1.040 0.119 -0.151 -0.004
H -1.953 0.568 1.285 0.208 0.673 -0.128
H -3.811 2.100 1.700 0.252 0.085 -0.088
H -1.317 5.454 0.838 0.050 -0.773 -0.096
H 0.559 3.932 0.510 1.085 0.344 -0.300
H 1.888 -0.884 -2.381 -0.644 -1.152 1.071
H 0.287 -2.549 -3.301 0.283 -0.127 1.337